**Torsional energies, computed (isolated molecules, the rest relaxed at each angle, atoms numbered as in the SMILES, hydrogens last, ±0.4 kJ/mol)**

**COC(=O)C(C)=C=O**

{"o2_c3_c5_c6_angle_degrees": 0, "relative_energy_kj_per_mol": 6.1}
{"o2_c3_c5_c6_angle_degrees": 30, "relative_energy_kj_per_mol": 13.8}
{"o2_c3_c5_c6_angle_degrees": 60, "relative_energy_kj_per_mol": 33.3}
{"o2_c3_c5_c6_angle_degrees": 90, "relative_energy_kj_per_mol": 46.7}
{"o2_c3_c5_c6_angle_degrees": 120, "relative_energy_kj_per_mol": 30.8}
{"o2_c3_c5_c6_angle_degrees": 150, "relative_energy_kj_per_mol": 9.0}
{"o2_c3_c5_c6_angle_degrees": 180, "relative_energy_kj_per_mol": 0.0}
{"o2_c3_c5_c6_angle_degrees": 210, "relative_energy_kj_per_mol": 9.0}
{"o2_c3_c5_c6_angle_degrees": 240, "relative_energy_kj_per_mol": 30.8}
{"o2_c3_c5_c6_angle_degrees": 270, "relative_energy_kj_per_mol": 46.7}
{"o2_c3_c5_c6_angle_degrees": 300, "relative_energy_kj_per_mol": 33.3}
{"o2_c3_c5_c6_angle_degrees": 330, "relative_energy_kj_per_mol": 13.8}

**COC=C=O**

{"c1_o2_c3_c4_angle_degrees": 0, "relative_energy_kj_per_mol": 3.4}
{"c1_o2_c3_c4_angle_degrees": 30, "relative_energy_kj_per_mol": 4.9}
{"c1_o2_c3_c4_angle_degrees": 60, "relative_energy_kj_per_mol": 5.4}
{"c1_o2_c3_c4_angle_degrees": 90, "relative_energy_kj_per_mol": 1.3}
{"c1_o2_c3_c4_angle_degrees": 120, "relative_energy_kj_per_mol": 0.3}
{"c1_o2_c3_c4_angle_degrees": 150, "relative_energy_kj_per_mol": 5.7}
{"c1_o2_c3_c4_angle_degrees": 180, "relative_energy_kj_per_mol": 11.1}
{"c1_o2_c3_c4_angle_degrees": 210, "relative_energy_kj_per_mol": 5.7}
{"c1_o2_c3_c4_angle_degrees": 240, "relative_energy_kj_per_mol": 0.3}
{"c1_o2_c3_c4_angle_degrees": 270, "relative_energy_kj_per_mol": 1.3}
{"c1_o2_c3_c4_angle_degrees": 300, "relative_energy_kj_per_mol": 5.4}
{"c1_o2_c3_c4_angle_degrees": 330, "relative_energy_kj_per_mol": 4.9}

**C[S@@](=O)/C=C/CBr**

{"c1_s2_c4_c5_angle_degrees": 0, "relative_energy_kj_per_mol": 17.8}
{"c1_s2_c4_c5_angle_degrees": 30, "relative_energy_kj_per_mol": 15.9}
{"c1_s2_c4_c5_angle_degrees": 60, "relative_energy_kj_per_mol": 14.9}
{"c1_s2_c4_c5_angle_degrees": 90, "relative_energy_kj_per_mol": 8.9}
{"c1_s2_c4_c5_angle_degrees": 120, "relative_energy_kj_per_mol": 5.4}
{"c1_s2_c4_c5_angle_degrees": 150, "relative_energy_kj_per_mol": 9.6}
{"c1_s2_c4_c5_angle_degrees": 180, "relative_energy_kj_per_mol": 16.4}
{"c1_s2_c4_c5_angle_degrees": 210, "relative_energy_kj_per_mol": 7.8}
{"c1_s2_c4_c5_angle_degrees": 240, "relative_energy_kj_per_mol": 0.0}
{"c1_s2_c4_c5_angle_degrees": 270, "relative_energy_kj_per_mol": 7.3}
{"c1_s2_c4_c5_angle_degrees": 300, "relative_energy_kj_per_mol": 20.9}
{"c1_s2_c4_c5_angle_degrees": 330, "relative_energy_kj_per_mol": 23.7}

**C[S@@](=O)[C@@H]1C[C@@H]1S(C)(=O)=O**

{"c5_c6_s7_c8_angle_degrees": 0, "relative_energy_kj_per_mol": 31.6}
{"c5_c6_s7_c8_angle_degrees": 30, "relative_energy_kj_per_mol": 33.9}
{"c5_c6_s7_c8_angle_degrees": 60, "relative_energy_kj_per_mol": 25.1}
{"c5_c6_s7_c8_angle_degrees": 90, "relative_energy_kj_per_mol": 21.8}
{"c5_c6_s7_c8_angle_degrees": 120, "relative_energy_kj_per_mol": 25.2}
{"c5_c6_s7_c8_angle_degrees": 150, "relative_energy_kj_per_mol": 31.2}
{"c5_c6_s7_c8_angle_degrees": 180, "relative_energy_kj_per_mol": 16.3}
{"c5_c6_s7_c8_angle_degrees": 210, "relative_energy_kj_per_mol": 0.0}
{"c5_c6_s7_c8_angle_degrees": 240, "relative_energy_kj_per_mol": 10.2}
{"c5_c6_s7_c8_angle_degrees": 270, "relative_energy_kj_per_mol": 25.2}
{"c5_c6_s7_c8_angle_degrees": 300, "relative_energy_kj_per_mol": 29.7}
{"c5_c6_s7_c8_angle_degrees": 330, "relative_energy_kj_per_mol": 33.9}

**N#CCc1cncs1**

{"c2_c3_c4_c5_angle_degrees": 0, "relative_energy_kj_per_mol": 0.0}
{"c2_c3_c4_c5_angle_degrees": 30, "relative_energy_kj_per_mol": 2.2}
{"c2_c3_c4_c5_angle_degrees": 60, "relative_energy_kj_per_mol": 5.2}
{"c2_c3_c4_c5_angle_degrees": 90, "relative_energy_kj_per_mol": 2.9}
{"c2_c3_c4_c5_angle_degrees": 120, "relative_energy_kj_per_mol": 1.0}
{"c2_c3_c4_c5_angle_degrees": 150, "relative_energy_kj_per_mol": 2.6}
{"c2_c3_c4_c5_angle_degrees": 180, "relative_energy_kj_per_mol": 4.8}
{"c2_c3_c4_c5_angle_degrees": 210, "relative_energy_kj_per_mol": 2.6}
{"c2_c3_c4_c5_angle_degrees": 240, "relative_energy_kj_per_mol": 1.0}
{"c2_c3_c4_c5_angle_degrees": 270, "relative_energy_kj_per_mol": 2.9}
{"c2_c3_c4_c5_angle_degrees": 300, "relative_energy_kj_per_mol": 5.2}
{"c2_c3_c4_c5_angle_degrees": 330, "relative_energy_kj_per_mol": 2.2}